Calculated bond lengths and angles (gas phase, atoms numbered as in the SMILES, hydrogens last):

**COC(=O)[C@H]1CC[C@H](C=O)[C@H](S)C1**

bond: length (Å)
C1-O2: 1.432
O2-C3: 1.343
C3=O4: 1.205
C3-C5: 1.508
C5-C6: 1.525
C6-C7: 1.524
C7-C8: 1.528
C8-C9: 1.506
C9=O10: 1.208
C8-C11: 1.527
C11-S12: 1.828
C11-C13: 1.527
C13-C5: 1.536

angle: value (degrees)
C1-O2-C3: 114.5
O2-C3-O4: 123.4
O2-C3-C5: 111.2
O4-C3-C5: 125.4
C3-C5-C6: 111.1
C3-C5-C13: 108.5
C6-C5-C13: 110.9
C5-C6-C7: 111.1
C6-C7-C8: 110.5
C7-C8-C9: 111.7
C7-C8-C11: 112.4
C9-C8-C11: 113.7
C8-C9-O10: 124.9
C8-C11-S12: 113.5

**COC(=O)[C@H]1CC[C@H](C=O)[C@@H](S)C1**

bond: length (Å)
C1-O2: 1.433
O2-C3: 1.343
C3=O4: 1.205
C3-C5: 1.509
C5-C6: 1.521
C6-C7: 1.522
C7-C8: 1.538
C8-C9: 1.505
C9=O10: 1.208
C8-C11: 1.522
C11-S12: 1.821
C11-C13: 1.526
C13-C5: 1.534

angle: value (degrees)
C1-O2-C3: 114.5
O2-C3-O4: 123.4
O2-C3-C5: 111.1
O4-C3-C5: 125.4
C3-C5-C6: 111.3
C3-C5-C13: 109.1
C6-C5-C13: 110.9
C5-C6-C7: 110.2
C6-C7-C8: 111.1
C7-C8-C9: 107.3
C7-C8-C11: 111.0
C9-C8-C11: 113.5
C8-C9-O10: 124.9
C8-C11-S12: 112.9

**COC(=O)[C@H]1CC[C@H](CO)[C@H](CN)C1**

bond: length (Å)
C1-O2: 1.431
O2-C3: 1.346
C3=O4: 1.205
C3-C5: 1.507
C5-C6: 1.522
C6-C7: 1.523
C7-C8: 1.528
C8-C9: 1.526
C9-O10: 1.410
C8-C11: 1.539
C11-C12: 1.533
C12-N13: 1.472
C11-C14: 1.529
C14-C5: 1.534

angle: value (degrees)
C1-O2-C3: 114.4
O2-C3-O4: 123.1
O2-C3-C5: 111.2
O4-C3-C5: 125.7
C3-C5-C6: 111.5
C3-C5-C14: 109.5
C6-C5-C14: 109.9
C5-C6-C7: 110.4
C6-C7-C8: 112.7
C7-C8-C9: 109.3
C7-C8-C11: 111.6
C9-C8-C11: 113.5
C8-C9-O10: 113.8
C8-C11-C12: 113.7

**COC(=O)[C@H]1CC[C@H](CO)[C@@H](CN)C1**

bond: length (Å)
C1-O2: 1.431
O2-C3: 1.346
C3=O4: 1.205
C3-C5: 1.507
C5-C6: 1.530
C6-C7: 1.524
C7-C8: 1.528
C8-C9: 1.524
C9-O10: 1.415
C8-C11: 1.536
C11-C12: 1.526
C12-N13: 1.467
C11-C14: 1.528
C14-C5: 1.531

angle: value (degrees)
C1-O2-C3: 114.5
O2-C3-O4: 123.0
O2-C3-C5: 111.7
O4-C3-C5: 125.3
C3-C5-C6: 111.9
C3-C5-C14: 111.0
C6-C5-C14: 110.4
C5-C6-C7: 111.0
C6-C7-C8: 111.6
C7-C8-C9: 111.3
C7-C8-C11: 109.0
C9-C8-C11: 113.2
C8-C9-O10: 113.6
C8-C11-C12: 114.5

**COC(=O)[C@H]1CC[C@@H](CO)[C@H](CN)C1**

bond: length (Å)
C1-O2: 1.431
O2-C3: 1.347
C3=O4: 1.205
C3-C5: 1.506
C5-C6: 1.535
C6-C7: 1.526
C7-C8: 1.532
C8-C9: 1.520
C9-O10: 1.423
C8-C11: 1.536
C11-C12: 1.528
C12-N13: 1.462
C11-C14: 1.531
C14-C5: 1.525

angle: value (degrees)
C1-O2-C3: 114.4
O2-C3-O4: 123.0
O2-C3-C5: 111.4
O4-C3-C5: 125.6
C3-C5-C6: 108.6
C3-C5-C14: 111.1
C6-C5-C14: 110.7
C5-C6-C7: 110.6
C6-C7-C8: 112.8
C7-C8-C9: 110.7
C7-C8-C11: 111.6
C9-C8-C11: 111.9
C8-C9-O10: 108.1
C8-C11-C12: 110.6

**COC(=O)[C@H]1CC[C@@H](CO)[C@@H](CN)C1**

bond: length (Å)
C1-O2: 1.431
O2-C3: 1.346
C3=O4: 1.205
C3-C5: 1.507
C5-C6: 1.533
C6-C7: 1.524
C7-C8: 1.530
C8-C9: 1.525
C9-O10: 1.423
C8-C11: 1.537
C11-C12: 1.525
C12-N13: 1.463
C11-C14: 1.528
C14-C5: 1.522

angle: value (degrees)
C1-O2-C3: 114.5
O2-C3-O4: 123.0
O2-C3-C5: 111.2
O4-C3-C5: 125.8
C3-C5-C6: 110.1
C3-C5-C14: 111.2
C6-C5-C14: 110.7
C5-C6-C7: 110.5
C6-C7-C8: 112.9
C7-C8-C9: 112.0
C7-C8-C11: 109.8
C9-C8-C11: 112.9
C8-C9-O10: 112.1
C8-C11-C12: 114.0